Enthalpies of homolysis (calculated, gas phase, 298.15 K, ±0.5 kcal/mol)

**COc1ccc(C2C=COC=C2)cc1**

{"bond": "C-O", "radicals_formed": "[CH3] + [O]c1ccc(C2C=COC=C2)cc1", "enthalpy_of_homolysis_kcal_per_mol": 64.0}
{"bond": "C-H", "radicals_formed": "COc1ccc([C]2C=COC=C2)cc1 + [H]", "enthalpy_of_homolysis_kcal_per_mol": 69.2}
{"bond": "C-C", "radicals_formed": "COc1cc[c]cc1 + [CH]1C=COC=C1", "enthalpy_of_homolysis_kcal_per_mol": 78.3}
{"bond": "C-H", "radicals_formed": "[CH2]Oc1ccc(C2C=COC=C2)cc1 + [H]", "enthalpy_of_homolysis_kcal_per_mol": 97.5}
{"bond": "C-O", "radicals_formed": "C[O] + [c]1ccc(C2C=COC=C2)cc1", "enthalpy_of_homolysis_kcal_per_mol": 101.8}
{"bond": "C-H", "radicals_formed": "COc1[c]cc(C2C=COC=C2)cc1 + [H]", "enthalpy_of_homolysis_kcal_per_mol": 112.3}
{"bond": "C-H", "radicals_formed": "COc1c[c]c(C2C=COC=C2)cc1 + [H]", "enthalpy_of_homolysis_kcal_per_mol": 112.4}
{"bond": "C-H", "radicals_formed": "COc1ccc(C2C=[C]OC=C2)cc1 + [H]", "enthalpy_of_homolysis_kcal_per_mol": 113.5}
{"bond": "C-H", "radicals_formed": "COc1ccc(C2[C]=COC=C2)cc1 + [H]", "enthalpy_of_homolysis_kcal_per_mol": 113.6}

**C=CCNC(=O)NCCl**

{"bond": "C-N", "radicals_formed": "[CH2]C=C + [NH]C(=O)NCCl", "enthalpy_of_homolysis_kcal_per_mol": 77.4}
{"bond": "C-H", "radicals_formed": "C=C[CH]NC(=O)NCCl + [H]", "enthalpy_of_homolysis_kcal_per_mol": 80.0}
{"bond": "C-Cl", "radicals_formed": "[CH2]NC(=O)NCC=C + [Cl]", "enthalpy_of_homolysis_kcal_per_mol": 80.1}
{"bond": "C-N", "radicals_formed": "C=CCNC([NH])=O + [CH2]Cl", "enthalpy_of_homolysis_kcal_per_mol": 90.4}
{"bond": "C-N", "radicals_formed": "C=CCN[C]=O + [NH]CCl", "enthalpy_of_homolysis_kcal_per_mol": 94.4}
{"bond": "C-C", "radicals_formed": "[CH]=C + [CH2]NC(=O)NCCl", "enthalpy_of_homolysis_kcal_per_mol": 94.6}
{"bond": "C-H", "radicals_formed": "C=CCNC(=O)N[CH]Cl + [H]", "enthalpy_of_homolysis_kcal_per_mol": 96.0}
{"bond": "C-N", "radicals_formed": "C=CC[NH] + O=[C]NCCl", "enthalpy_of_homolysis_kcal_per_mol": 96.6}
{"bond": "N-H", "radicals_formed": "C=CC[N]C(=O)NCCl + [H]", "enthalpy_of_homolysis_kcal_per_mol": 103.8}
{"bond": "N-H", "radicals_formed": "C=CCNC(=O)[N]CCl + [H]", "enthalpy_of_homolysis_kcal_per_mol": 105.3}
{"bond": "C-H", "radicals_formed": "C=[C]CNC(=O)NCCl + [H]", "enthalpy_of_homolysis_kcal_per_mol": 109.0}
{"bond": "C-H", "radicals_formed": "[CH]=CCNC(=O)NCCl + [H]", "enthalpy_of_homolysis_kcal_per_mol": 111.1}

**CSC(C=O)CC=O**

{"bond": "C-S", "radicals_formed": "C[S] + O=C[CH]CC=O", "enthalpy_of_homolysis_kcal_per_mol": 65.1}
{"bond": "C-C", "radicals_formed": "CS[CH]C=O + [CH2]C=O", "enthalpy_of_homolysis_kcal_per_mol": 66.6}
{"bond": "C-S", "radicals_formed": "[CH3] + O=CCC([S])C=O", "enthalpy_of_homolysis_kcal_per_mol": 75.0}
{"bond": "C-C", "radicals_formed": "CS[CH]CC=O + [CH]=O", "enthalpy_of_homolysis_kcal_per_mol": 77.4}
{"bond": "C-H", "radicals_formed": "CS[C](C=O)CC=O + [H]", "enthalpy_of_homolysis_kcal_per_mol": 82.6}
{"bond": "C-C", "radicals_formed": "[CH2]C(C=O)SC + [CH]=O", "enthalpy_of_homolysis_kcal_per_mol": 83.0}
{"bond": "C-H", "radicals_formed": "CSC(C=O)C[C]=O + [H]", "enthalpy_of_homolysis_kcal_per_mol": 90.1}
{"bond": "C-H", "radicals_formed": "CSC([CH]C=O)C=O + [H]", "enthalpy_of_homolysis_kcal_per_mol": 91.9}
{"bond": "C-H", "radicals_formed": "CSC([C]=O)CC=O + [H]", "enthalpy_of_homolysis_kcal_per_mol": 91.9}
{"bond": "C-H", "radicals_formed": "[CH2]SC(C=O)CC=O + [H]", "enthalpy_of_homolysis_kcal_per_mol": 94.6}

**C#CCNC(=O)C(N)C(N)=O**

{"bond": "C-C", "radicals_formed": "C#CCN[C]=O + N[CH]C(N)=O", "enthalpy_of_homolysis_kcal_per_mol": 76.4}
{"bond": "C-C", "radicals_formed": "C#CCNC(=O)[CH]N + N[C]=O", "enthalpy_of_homolysis_kcal_per_mol": 77.8}
{"bond": "C-H", "radicals_formed": "C#CCNC(=O)[C](N)C(N)=O + [H]", "enthalpy_of_homolysis_kcal_per_mol": 79.8}
{"bond": "C-H", "radicals_formed": "C#C[CH]NC(=O)C(N)C(N)=O + [H]", "enthalpy_of_homolysis_kcal_per_mol": 82.0}
{"bond": "C-N", "radicals_formed": "C#CCNC(=O)[CH]C(N)=O + [NH2]", "enthalpy_of_homolysis_kcal_per_mol": 84.0}
{"bond": "C-N", "radicals_formed": "C#C[CH2] + [NH]C(=O)C(N)C(N)=O", "enthalpy_of_homolysis_kcal_per_mol": 84.8}
{"bond": "N-H", "radicals_formed": "C#CCNC(=O)C([NH])C(N)=O + [H]", "enthalpy_of_homolysis_kcal_per_mol": 101.4}
{"bond": "C-N", "radicals_formed": "C#CC[NH] + NC(=O)C(N)[C]=O", "enthalpy_of_homolysis_kcal_per_mol": 104.4}
{"bond": "C-N", "radicals_formed": "C#CCNC(=O)C(N)[C]=O + [NH2]", "enthalpy_of_homolysis_kcal_per_mol": 106.2}
{"bond": "N-H", "radicals_formed": "C#CC[N]C(=O)C(N)C(N)=O + [H]", "enthalpy_of_homolysis_kcal_per_mol": 111.5}
{"bond": "N-H", "radicals_formed": "C#CCNC(=O)C(N)C([NH])=O + [H]", "enthalpy_of_homolysis_kcal_per_mol": 114.2}
{"bond": "C-C", "radicals_formed": "[C]#C + [CH2]NC(=O)C(N)C(N)=O", "enthalpy_of_homolysis_kcal_per_mol": 115.3}
{"bond": "C-H", "radicals_formed": "[C]#CCNC(=O)C(N)C(N)=O + [H]", "enthalpy_of_homolysis_kcal_per_mol": 133.5}

**Fc1nnnn1C#CS**

{"bond": "S-H", "radicals_formed": "Fc1nnnn1C#C[S] + [H]", "enthalpy_of_homolysis_kcal_per_mol": 75.0}
{"bond": "C-N", "radicals_formed": "FC1=NN=N[N]1 + [C]#CS", "enthalpy_of_homolysis_kcal_per_mol": 107.5}
{"bond": "C-S", "radicals_formed": "[C]#Cn1nnnc1F + [SH]", "enthalpy_of_homolysis_kcal_per_mol": 107.8}
{"bond": "C-F", "radicals_formed": "[F] + SC#Cn1[c]nnn1", "enthalpy_of_homolysis_kcal_per_mol": 129.3}

**CN(C)C1COC(=O)C1**

{"bond": "C-N", "radicals_formed": "C[N]C + O=C1C[CH]CO1", "enthalpy_of_homolysis_kcal_per_mol": 78.8}
{"bond": "C-N", "radicals_formed": "[CH3] + C[N]C1COC(=O)C1", "enthalpy_of_homolysis_kcal_per_mol": 79.1}
{"bond": "C-H", "radicals_formed": "CN(C)[C]1COC(=O)C1 + [H]", "enthalpy_of_homolysis_kcal_per_mol": 91.5}
{"bond": "C-H", "radicals_formed": "[CH2]N(C)C1COC(=O)C1 + [H]", "enthalpy_of_homolysis_kcal_per_mol": 93.0}
{"bond": "C-H", "radicals_formed": "CN(C)C1[CH]C(=O)OC1 + [H]", "enthalpy_of_homolysis_kcal_per_mol": 96.9}
{"bond": "C-H", "radicals_formed": "CN(C)C1[CH]OC(=O)C1 + [H]", "enthalpy_of_homolysis_kcal_per_mol": 98.2}

**C=CCOC(=O)C(O)C=O**

{"bond": "C-C", "radicals_formed": "C=CCOC(=O)[CH]O + [CH]=O", "enthalpy_of_homolysis_kcal_per_mol": 66.0}
{"bond": "C-C", "radicals_formed": "C=CCO[C]=O + O=C[CH]O", "enthalpy_of_homolysis_kcal_per_mol": 70.0}
{"bond": "C-O", "radicals_formed": "[CH2]C=C + [O]C(=O)C(O)C=O", "enthalpy_of_homolysis_kcal_per_mol": 76.0}
{"bond": "C-H", "radicals_formed": "C=CCOC(=O)[C](O)C=O + [H]", "enthalpy_of_homolysis_kcal_per_mol": 76.1}
{"bond": "C-H", "radicals_formed": "C=C[CH]OC(=O)C(O)C=O + [H]", "enthalpy_of_homolysis_kcal_per_mol": 84.0}
{"bond": "C-O", "radicals_formed": "C=CCOC(=O)[CH]C=O + [OH]", "enthalpy_of_homolysis_kcal_per_mol": 85.3}
{"bond": "C-H", "radicals_formed": "C=CCOC(=O)C(O)[C]=O + [H]", "enthalpy_of_homolysis_kcal_per_mol": 90.4}
{"bond": "C-O", "radicals_formed": "C=CC[O] + O=[C]C(O)C=O", "enthalpy_of_homolysis_kcal_per_mol": 99.8}
{"bond": "C-C", "radicals_formed": "[CH]=C + [CH2]OC(=O)C(O)C=O", "enthalpy_of_homolysis_kcal_per_mol": 100.3}
{"bond": "O-H", "radicals_formed": "C=CCOC(=O)C([O])C=O + [H]", "enthalpy_of_homolysis_kcal_per_mol": 109.9}
{"bond": "C-H", "radicals_formed": "C=[C]COC(=O)C(O)C=O + [H]", "enthalpy_of_homolysis_kcal_per_mol": 110.0}
{"bond": "C-H", "radicals_formed": "[CH]=CCOC(=O)C(O)C=O + [H]", "enthalpy_of_homolysis_kcal_per_mol": 112.2}

**C=CC=C(CC#N)C(=O)P(C)C**

{"bond": "C-P", "radicals_formed": "C=CC=C([C]=O)CC#N + C[P]C", "enthalpy_of_homolysis_kcal_per_mol": 64.4}
{"bond": "C-P", "radicals_formed": "C=CC=C(CC#N)C(=O)[P]C + [CH3]", "enthalpy_of_homolysis_kcal_per_mol": 73.0}
{"bond": "C-H", "radicals_formed": "C=CC=C([CH]C#N)C(=O)P(C)C + [H]", "enthalpy_of_homolysis_kcal_per_mol": 81.3}
{"bond": "C-C", "radicals_formed": "C=CC=[C]CC#N + CP(C)[C]=O", "enthalpy_of_homolysis_kcal_per_mol": 90.0}
{"bond": "C-C", "radicals_formed": "C=CC=[C]C(=O)P(C)C + [CH2]C#N", "enthalpy_of_homolysis_kcal_per_mol": 92.9}
{"bond": "C-H", "radicals_formed": "C=[C]C=C(CC#N)C(=O)P(C)C + [H]", "enthalpy_of_homolysis_kcal_per_mol": 96.5}
{"bond": "C-H", "radicals_formed": "[CH2]P(C)C(=O)C(=CC=C)CC#N + [H]", "enthalpy_of_homolysis_kcal_per_mol": 97.3}
{"bond": "C-H", "radicals_formed": "C=C[C]=C(CC#N)C(=O)P(C)C + [H]", "enthalpy_of_homolysis_kcal_per_mol": 100.3}
{"bond": "C-C", "radicals_formed": "[CH2]C(=CC=C)C(=O)P(C)C + [C]#N", "enthalpy_of_homolysis_kcal_per_mol": 103.9}
{"bond": "C-H", "radicals_formed": "[CH]=CC=C(CC#N)C(=O)P(C)C + [H]", "enthalpy_of_homolysis_kcal_per_mol": 112.2}
{"bond": "C-C", "radicals_formed": "[CH]=C + [CH]=C(CC#N)C(=O)P(C)C", "enthalpy_of_homolysis_kcal_per_mol": 116.1}